Reaction thermochemistry, calculated (gas phase, 298.15 K, from a machine-learned potential, ±3 kJ/mol)

reaction: type | reaction enthalpy (kJ/mol) | Gibbs energy of reaction (kJ/mol)
- O=C1NCC1c1ccc(Cl)cc1 + chlorine, ClCl ⇌ O=C1NC(Cl)C1c1ccc(Cl)cc1 + hydrogen chloride, Cl: chlorination of a saturated carbon | -131.1 | -128.4
- CC(C)c1ccnc(N(C)C)n1 + chlorine, ClCl ⇌ CN(C)c1nccc(C(C)(C)Cl)n1 + hydrogen chloride, Cl: chlorination of a saturated carbon | -130.5 | -125.5
- CC(=O)c1ccc(CC#N)cc1 + methane, C ⇌ acetonitrile, CC#N + CC(=O)c1ccc(C)cc1: exchange of groups with methane | -0.1 | -7.9
- CCc1cccc(S(=O)(=O)NCC(=O)OC)c1 + chlorine, ClCl ⇌ COC(=O)CNS(=O)(=O)c1cccc(C(C)Cl)c1 + hydrogen chloride, Cl: chlorination of a saturated carbon | -126.9 | -122.6
- BrC=CC=CC1CC1 + hydrogen, [H][H] ⇌ BrC=CCCC1CC1: hydrogenation of the C=C bond | -101.6 | -65.0
- C=Cc1nc2ccc(CO)cc2[nH]1 + chlorine, ClCl ⇌ C=Cc1nc2ccc(C(O)Cl)cc2[nH]1 + hydrogen chloride, Cl: chlorination of a saturated carbon | -140.2 | -136.0